One bond to hydrogen stretched or pressed: calculated positions (Å) and forces (eV/Å, ±0.009); atoms in the order of the SMILES, hydrogens last

molecule	bond	relaxed length (Å)	length (Å)	force on H, away from its neighbour (eV/Å)	energy above the relaxed shape (eV)
CS(=O)(=O)c1ccc(F)cc1	C7–H16	1.08	1.00	3.91	0.15
CC(=O)CCC(=O)NCCO	O11–H24	0.96	1.25	-5.62	1.12

CS(=O)(=O)c1ccc(F)cc1

atom x y z Fx Fy Fz
C1 -0.52 1.50 2.18 0.02 -0.03 -0.01
S2 0.76 1.52 0.95 -0.02 0.00 0.00
O3 0.63 2.73 0.21 0.00 0.00 0.00
O4 1.99 1.18 1.60 0.00 0.00 0.00
C5 0.32 0.18 -0.12 0.03 0.01 0.03
C6 0.84 -1.09 0.14 -0.04 0.06 -0.04
C7 0.51 -2.14 -0.71 -1.37 3.46 -0.57
C8 -0.33 -1.89 -1.78 0.00 0.10 0.05
F9 -0.64 -2.90 -2.60 0.00 -0.01 0.00
C10 -0.85 -0.63 -2.05 -0.02 0.00 -0.05
C11 -0.51 0.42 -1.20 0.01 -0.01 0.01
H12 -1.48 1.66 1.69 -0.01 0.00 0.00
H13 -0.49 0.56 2.71 0.00 0.02 -0.01
H14 -0.29 2.33 2.85 0.00 0.00 0.01
H15 1.51 -1.23 0.97 -0.01 -0.01 -0.01
H16 0.87 -3.06 -0.57 1.41 -3.60 0.58
H17 -1.49 -0.49 -2.91 0.00 0.01 0.01
H18 -0.87 1.42 -1.39 0.00 0.00 0.00

CC(=O)CCC(=O)NCCO

atom x y z Fx Fy Fz
C1 1.59 2.47 1.38 0.05 -0.05 0.00
C2 1.09 1.51 0.33 -0.11 0.20 0.02
O3 1.47 0.35 0.30 0.11 -0.06 0.00
C4 0.09 2.04 -0.66 0.03 -0.06 -0.02
C5 -0.44 0.96 -1.59 0.00 0.00 -0.01
C6 -1.15 -0.11 -0.78 -0.01 -0.10 -0.02
O7 -1.94 0.20 0.10 -0.02 0.06 0.03
N8 -0.87 -1.39 -1.12 0.00 0.05 -0.03
C9 -1.25 -2.47 -0.22 -0.05 0.02 0.05
C10 -0.38 -2.48 1.02 0.17 0.30 -0.05
O11 1.00 -2.57 0.69 2.02 4.92 -0.74
H12 2.36 2.00 1.98 -0.01 0.01 0.00
H13 1.99 3.37 0.90 -0.01 -0.01 -0.01
H14 0.76 2.78 2.00 0.00 -0.01 -0.01
H15 -0.74 2.47 -0.09 0.00 0.00 0.02
H16 0.55 2.86 -1.21 0.01 0.00 0.01
H17 0.37 0.53 -2.18 0.00 0.00 -0.01
H18 -1.16 1.40 -2.28 0.01 0.00 0.01
H19 -0.04 -1.54 -1.67 0.00 -0.01 0.02
H20 -2.29 -2.35 0.05 -0.01 0.00 -0.02
H21 -1.13 -3.41 -0.77 0.01 -0.01 -0.02
H22 -0.58 -1.59 1.62 -0.08 -0.04 0.02
H23 -0.62 -3.36 1.63 0.01 -0.05 0.00
H24 1.41 -1.40 0.52 -2.11 -5.16 0.77